## Conformers of CC(=O)N[C@@]1(Br)C[C@H]1Br (calculated, gas phase, atoms numbered as in the SMILES, hydrogens last, ±0.4 kJ/mol)

| conformer | shape | energy above the lowest (kJ/mol) |
| --- | --- | --- |
| 1 | C1-C2-N4-C5 179°; C2-N4-C5-Br6 -86° | 0.00 |
| 2 | C1-C2-N4-C5 -12°; C2-N4-C5-Br6 -75° | 3.69 |
| 3 | C1-C2-N4-C5 8°; C2-N4-C5-Br6 67° | 5.36 |
| 4 | C1-C2-N4-C5 -173°; C2-N4-C5-Br6 70° | 6.36 |

16
CC(=O)N[C@@]1(Br)C[C@H]1Br conformer 1, 0.00 kJ/mol
C 1.3981 -2.0489 -0.9648
C 0.2839 -1.0372 -0.8974
O -0.7916 -1.2004 -1.4301
N 0.5634 0.0786 -0.1413
C -0.3476 1.1285 0.0077
Br -0.2861 2.4744 -1.3840
C -1.6805 0.8524 0.6272
C -0.6560 1.6519 1.3780
Br 0.2322 0.9156 2.8935
H 2.3607 -1.6427 -0.6627
H 1.1471 -2.8810 -0.3091
H 1.4612 -2.4268 -1.9808
H 1.4956 0.2130 0.2101
H -1.8430 -0.1722 0.9250
H -2.5399 1.3803 0.2452
H -0.7975 2.7145 1.4835

16
CC(=O)N[C@@]1(Br)C[C@H]1Br conformer 2, 3.69 kJ/mol
C -0.0788 -1.9801 0.6876
C -0.5641 -0.7990 1.4825
O -1.1551 -0.9011 2.5346
N -0.3255 0.4550 0.9480
C 0.5102 0.7411 -0.1298
Br 2.4288 0.6766 0.2334
C 0.1033 0.3811 -1.5317
C 0.1277 1.8174 -1.0977
Br -1.4960 2.7763 -0.8558
H -0.2823 -2.8756 1.2640
H 0.9881 -1.9003 0.4849
H -0.5977 -2.0374 -0.2680
H -0.5717 1.2169 1.5632
H -0.8678 -0.0808 -1.6298
H 0.8662 0.0547 -2.2217
H 0.9148 2.4552 -1.4637

16
CC(=O)N[C@@]1(Br)C[C@H]1Br conformer 3, 5.36 kJ/mol
C -2.0325 -0.4124 -0.4196
C -1.3912 -0.6170 0.9227
O -1.9497 -1.1458 1.8581
N -0.0927 -0.1539 1.0834
C 0.6303 0.6276 0.1823
Br -0.0075 2.4547 -0.0921
C 2.1235 0.4931 0.1587
C 1.3148 0.0454 -1.0240
Br 1.2008 -1.8132 -1.4066
H -2.2780 0.6420 -0.5431
H -1.3700 -0.7017 -1.2315
H -2.9417 -1.0025 -0.4508
H 0.2151 -0.1605 2.0437
H 2.5333 -0.2854 0.7860
H 2.7143 1.3895 0.0553
H 1.3313 0.6402 -1.9224

16
CC(=O)N[C@@]1(Br)C[C@H]1Br conformer 4, 6.36 kJ/mol
C 2.2568 0.5990 -1.3366
C 1.0524 0.8124 -0.4578
O 0.9090 1.7810 0.2515
N 0.1033 -0.1909 -0.5132
C -1.1281 -0.0462 0.1391
Br -2.3278 1.2660 -0.6344
C -1.7869 -1.2590 0.7271
C -1.2304 -0.1884 1.6241
Br 0.3119 -0.5704 2.6642
H 2.1866 1.2721 -2.1895
H 3.1452 0.8638 -0.7708
H 2.3436 -0.4237 -1.6961
H 0.1594 -0.8634 -1.2583
H -2.8592 -1.3417 0.6450
H -1.2267 -2.1810 0.6666
H -1.9092 0.4705 2.1392